# Calculated bonds broken and formed (isolated molecules, 298.15 K, bond dissociation enthalpies in kJ/mol, ±2 kJ/mol)

COC(=O)CC(C)N + water (O) → COC(=O)O + CC(C)N: ΔH 1.3 kJ/mol
  broken: C-C in COC(=O)CC(C)N 401.1, O-H in water (O) 496.4
  formed: C-O in COC(=O)O 468.3, C-H in CC(C)N 427.9